Calculated isomers (gas phase, 298.15 K):

**C10H21NO (±2 kJ/mol)**

isomer	enthalpy above the lowest of these (kJ/mol)
CC(C)(C)N1CCC(CO)CC1	18.5
CC(C)[C@H]1CN(C(C)C)CCO1	36.9
CO[C@H]1CCC[C@@H](C(C)(C)C)N1	9.5
CON1CCC(C(C)(C)C)CC1	153.6
COC1CCN(C(C)(C)C)CC1	52.8
CC(C)(C)C1CCN(CO)CC1	0.0

**C10H20NP (±2 kJ/mol)**

isomer	enthalpy above the lowest of these (kJ/mol)
C=C[C@H]1CCCC[C@@H](P(C)C)N1	91.1
CN(C)[C@H]1CCC=C[C@@H]1P(C)C	92.7
CN(/C=C/P(C)C)CC1CCC1	155.3
CP(C)[C@H]1CN[C@@H]2CCCC[C@@H]21	0.0
C=C[C@H]1CCCN(P(C)C)CC1	69.7
CP(C)[C@H]1CC[C@H]2CCC[C@H]2N1	3.4
CP(C)[C@H]1CC[C@@H]2CCCN[C@@H]21	1.3
C=C[C@H](CN)C[C@@H](C=C)P(C)C	129.8

**C15H20O2 (±1.1 kJ/mol)**

isomer	enthalpy above the lowest of these (kJ/mol)
C=C[C@H](CCO)OC/C=C/Cc1ccccc1	0.0
C=C[C@H](CCO)OC/C=C\Cc1ccccc1	7.6

**C9H19N3S (±2 kJ/mol)**

isomer	enthalpy above the lowest of these (kJ/mol)
NN[C@]1(N)CCS[C@@H]2CCCC[C@H]21	0.0
C[C@H]([C@@H]1NC[C@H]1NN)[C@H]1CCCS1	144.6

**C9H10BNO3 (±3 kJ/mol)**

isomer	enthalpy above the lowest of these (kJ/mol)
N#C[C@H](CB(O)O)Oc1ccccc1	64.1
N#Cc1ccc(COCB(O)O)cc1	70.1
O=C(CB(O)O)/N=C/c1ccccc1	0.0

**C3H8BBrO4 (±0.8 kJ/mol)**

isomer	enthalpy above the lowest of these (kJ/mol)
OB(O)C[C@H](O)[C@@H](O)Br	0.0
OB(O)C[C@H](O)[C@H](O)Br	1.7